Tautomeric equilibria (calculated, isolated molecules, 298.15 K, ±0.4 kcal/mol):

tautomer A: tautomer B, ΔH (A to B) (kcal/mol), ΔG (A to B) (kcal/mol), B at equilibrium (%)
N#Cc1ccc(N)[nH]1: N#CC1=CCC(N)=N1, 6.7, 7.0, <1
N#Cc1ccc(N)[nH]1: N#CC1=CCC(=N)N1, 11.0, 11.0, <1
N#Cc1ccc(O)[nH]1: N#CC1=CCC(=O)N1, -3.6, -3.8, >99
N#Cc1ccc(O)[nH]1: N#CC1=CCC(O)=N1, 6.0, 6.3, <1
NCc1ccc(N)[nH]1: N=C1CC=C(CN)N1, 5.8, 6.3, <1
NCc1ccc(N)[nH]1: NCC1=CCC(N)=N1, 4.0, 4.3, <1
Nc1ccc(Br)[nH]1: NC1=NC(Br)=CC1, 2.9, 3.7, <1
Nc1ccc(Br)[nH]1: NC1=CCC(Br)=N1, 6.0, 6.9, <1
Nc1ccc(Br)[nH]1: N=C1CC=C(Br)N1, 6.3, 7.0, <1
Nc1ccc(Br)[nH]1: N=C1CCC(Br)=N1, 1.7, 2.2, 2
Nc1ccc(O)[nH]1: N=C1CC=C(O)N1, 2.3, 3.1, <1
Nc1ccc(O)[nH]1: NC1=NC(O)=CC1, -3.2, -2.1, 97
Nc1ccc(O)[nH]1: N=C1CCC(O)=N1, -10.2, -9.3, >99
Nc1ccc(O)[nH]1: NC1=NC(=O)CC1, -21.0, -20.8, >99
O=Cc1ccc(F)[nH]1: OC=C1C=CC(F)=N1, 8.0, 8.3, <1
O=Cc1ccc(F)[nH]1: O=CC1C=CC(F)=N1, 14.8, 14.3, <1
O=Cc1ccc(O)[nH]1: O=CC1=CCC(O)=N1, 10.6, 10.5, <1
O=Cc1ccc(O)[nH]1: OC=C1C=CC(O)=N1, 6.4, 6.9, <1
O=Cc1ccc(O)[nH]1: O=CC1=CCC(=O)N1, -2.8, -3.0, >99
O=Cc1ccc(O)[nH]1: O=CC1C=CC(O)=N1, 12.5, 12.2, <1
Oc1ccc[nH]1: OC1=NC=CC1, 3.5, 3.9, <1
Oc1ccc[nH]1: O=C1CC=CN1, -8.0, -7.9, >99